# Conformers (computed, gas phase, atoms numbered as in the SMILES, hydrogens last, machine-learned potential, ±0.4 kJ/mol)

## CO[C@@H]1N[C@]2(C(=O)O)CCO[C@H]2N1C(N)=O

conformer: shape, relative energy (kJ/mol)
1: C1-O2-C3-N4 55°; N4-C5-C6-O7 -35°; C5-C6-O8-H22 -10°; C12-N13-C14-N15 -170°; N13-C14-N15-H28 173°; hydrogen bond O8-H···O11 1.74 Å; hydrogen bond N15-H···O2 2.12 Å, 0.0
2: C1-O2-C3-N4 -170°; N4-C5-C6-O7 169°; C5-C6-O8-H22 0°; C12-N13-C14-N15 -25°; N13-C14-N15-H28 172°; hydrogen bond O8-H···N4 1.87 Å; hydrogen bond N15-H···O11 2.02 Å, 5.0
3: C1-O2-C3-N4 -132°; N4-C5-C6-O7 0°; C5-C6-O8-H22 179°; C12-N13-C14-N15 17°; N13-C14-N15-H28 19°; hydrogen bond N15-H···O11 2.13 Å, 8.2
4: C1-O2-C3-N4 61°; N4-C5-C6-O7 -36°; C5-C6-O8-H22 -11°; C12-N13-C14-N15 12°; N13-C14-N15-H28 166°; hydrogen bond O8-H···O11 1.78 Å; hydrogen bond N15-H···O11 2.18 Å, 8.4
5: C1-O2-C3-N4 58°; N4-C5-C6-O7 4°; C5-C6-O8-H22 180°; C12-N13-C14-N15 -169°; N13-C14-N15-H28 172°; hydrogen bond N15-H···O2 2.13 Å, 9.6

## CO[C@@H]1N[C@@]2(F)C[C@@](CSC)(P(C)C)[C@@H](C)[C@]23CCN[C@H]13

1: C1-O2-C3-N4 -66°; C7-C8-C9-S10 -56°; C8-C9-S10-C11 -98°; C7-C8-P12-C13 -150°; hydrogen bond N20-H···O2 2.10 Å, 0.0
2: C1-O2-C3-N4 -151°; C7-C8-C9-S10 -55°; C8-C9-S10-C11 -99°; C7-C8-P12-C13 -151°; hydrogen bond N20-H···O2 2.09 Å, 5.7
3: C1-O2-C3-N4 -66°; C7-C8-C9-S10 -170°; C8-C9-S10-C11 165°; C7-C8-P12-C13 -83°; hydrogen bond N20-H···O2 2.11 Å, 8.4
4: C1-O2-C3-N4 -151°; C7-C8-C9-S10 62°; C8-C9-S10-C11 -89°; C7-C8-P12-C13 -147°; hydrogen bond N20-H···O2 2.09 Å, 9.3
5: C1-O2-C3-N4 -163°; C7-C8-C9-S10 176°; C8-C9-S10-C11 170°; C7-C8-P12-C13 -61°, 14.9

## CO[C@@H]1N[C@@]2(F)C[C@](CSC)(P(C)C)[C@H](C)[C@]23CCN[C@@H]13

1: C1-O2-C3-N4 -67°; C7-C8-C9-S10 55°; C8-C9-S10-C11 -177°; C7-C8-P12-C13 59°, 0.0
2: C1-O2-C3-N4 -77°; C7-C8-C9-S10 -62°; C8-C9-S10-C11 169°; C7-C8-P12-C13 155°, 13.6
3: C1-O2-C3-N4 -78°; C7-C8-C9-S10 167°; C8-C9-S10-C11 -95°; C7-C8-P12-C13 58°, 16.4
4: C1-O2-C3-N4 -77°; C7-C8-C9-S10 169°; C8-C9-S10-C11 94°; C7-C8-P12-C13 50°, 16.5
5: C1-O2-C3-N4 -168°; C7-C8-C9-S10 68°; C8-C9-S10-C11 -82°; C7-C8-P12-C13 61°, 17.1